Bond strengths (computed, gas phase, 298.15 K, machine-learned potential, ±2 kJ/mol)

CN(C)CCCCCF

bond,radicals formed,bond dissociation enthalpy (kJ/mol)
C-F,[CH2]CCCCN(C)C + fluorine atom ([F]),475
C-H,CN(C)CCC[CH]CF + hydrogen atom ([H]),419
C-H,CN(C)CCCC[CH]F + hydrogen atom ([H]),416
C-H,CN(C)CC[CH]CCF + hydrogen atom ([H]),415
C-H,CN(C)C[CH]CCCF + hydrogen atom ([H]),412
C-H,[CH2]N(C)CCCCCF + hydrogen atom ([H]),388
C-H,CN(C)[CH]CCCCF + hydrogen atom ([H]),385
C-C,[CH2]CCCN(C)C + [CH2]F,385
C-C,[CH2]CCN(C)C + [CH2]CF,377
C-C,[CH2]CN(C)C + [CH2]CCF,372
C-C,[CH2]N(C)C + [CH2]CCCF,339
C-N,C[N]C + [CH2]CCCCF,332
C-N,methyl radical ([CH3]) + C[N]CCCCCF,327

OB(O)CP

bond,radicals formed,bond dissociation enthalpy (kJ/mol)
B-O,hydroxyl radical ([OH]) + O[B]CP,627
O-H,[O]B(O)CP + hydrogen atom ([H]),473
C-B,O[B]O + [CH2]P,422
C-H,OB(O)[CH]P + hydrogen atom ([H]),383
P-H,OB(O)C[PH] + hydrogen atom ([H]),338
C-P,[CH2]B(O)O + [PH2],285

CC(=O)Oc1cocn1

bond,radicals formed,bond dissociation enthalpy (kJ/mol)
C-H,CC(=O)Oc1[c]ocn1 + hydrogen atom ([H]),515
C-H,CC(=O)Oc1co[c]n1 + hydrogen atom ([H]),500
C-O,CC([O])=O + [c]1cocn1,445
C-H,[CH2]C(=O)Oc1cocn1 + hydrogen atom ([H]),411
C-C,methyl radical ([CH3]) + O=[C]Oc1cocn1,406
C-O,acetyl radical (C[C]=O) + [O]c1cocn1,302

CC(=O)NCOC(C)=S

bond,radicals formed,bond dissociation enthalpy (kJ/mol)
N-H,CC(=O)[N]COC(C)=S + hydrogen atom ([H]),457
C-H,CC(=O)N[CH]OC(C)=S + hydrogen atom ([H]),415
C-N,CC([NH])=O + [CH2]OC(C)=S,414
C-H,[CH2]C(=O)NCOC(C)=S + hydrogen atom ([H]),411
C-N,acetyl radical (C[C]=O) + CC(=S)OC[NH],410
C-O,CC(=O)NC[O] + C[C]=S,403
C-H,[CH2]C(=S)OCNC(C)=O + hydrogen atom ([H]),383
C-C,CC(=O)NCO[C]=S + methyl radical ([CH3]),379
C-C,methyl radical ([CH3]) + CC(=S)OCN[C]=O,374
C-O,[CH2]NC(C)=O + CC([O])=S,258